Vibrations (computed, isolated molecules, harmonic):

**COC(=O)[C@@H](O)[C@H](O)CCc1ccccc1, C12H16O4**

Frequencies (harmonic, cm-1): 24, 30, 37, 68, 79, 92, 147, 159, 172, 206, 219, 247, 301, 355, 364, 388, 399, 411, 455, 499, 506, 518, 582, 628, 629, 712, 717, 758, 777, 797, 860, 862, 914, 929, 956, 962, 988, 1002, 1004, 1019, 1037, 1051, 1075, 1106, 1122, 1150, 1171, 1178, 1186, 1199, 1222, 1224, 1236, 1264, 1282, 1312, 1334, 1344, 1360, 1363, 1380, 1407, 1435, 1454, 1486, 1487, 1488, 1497, 1498, 1507, 1533, 1632, 1654, 1786, 3026, 3032, 3050, 3070, 3080, 3100, 3106, 3156, 3164, 3174, 3185, 3189, 3194, 3206, 3726, 3786
Zero-point energy: 7.282 eV
Entropy at 298.15 K (vibrations below 60 cm^-1 counted as 60): 534.1 J/(mol K)
Rotational constants (GHz): 0.858, 0.294, 0.248

**CC1(NC(=O)c2nnsn2)CCC1, C7H10N4OS**

Frequencies (harmonic, cm-1): 44, 48, 85, 128, 143, 197, 240, 277, 284, 319, 342, 428, 432, 478, 539, 558, 632, 660, 667, 726, 799, 809, 811, 872, 881, 885, 934, 938, 948, 967, 1001, 1028, 1064, 1177, 1204, 1211, 1218, 1227, 1255, 1266, 1275, 1297, 1318, 1337, 1417, 1473, 1478, 1483, 1502, 1507, 1514, 1575, 1761, 3031, 3070, 3071, 3082, 3105, 3128, 3134, 3150, 3156, 3596
Zero-point energy: 4.847 eV
Entropy at 298.15 K (vibrations below 60 cm^-1 counted as 60): 454.0 J/(mol K)
Rotational constants (GHz): 2.122, 0.347, 0.314

**C=C[C@@H](OC/C=C/B(O)O)C(=O)O, C7H11BO5**

Frequencies (harmonic, cm-1): 19, 27, 46, 58, 99, 112, 119, 176, 203, 216, 297, 325, 344, 381, 464, 496, 514, 520, 549, 567, 589, 610, 655, 666, 736, 814, 844, 923, 956, 970, 995, 1010, 1016, 1023, 1033, 1043, 1091, 1112, 1147, 1205, 1244, 1289, 1304, 1324, 1327, 1348, 1379, 1395, 1412, 1433, 1445, 1508, 1690, 1694, 1831, 2990, 3047, 3103, 3107, 3153, 3164, 3191, 3262, 3771, 3863, 3897
Zero-point energy: 5.092 eV
Entropy at 298.15 K (vibrations below 60 cm^-1 counted as 60): 502.3 J/(mol K)
Rotational constants (GHz): 1.192, 0.362, 0.331

**C=C[C@@H](OC/C=C\B(O)O)C(=O)O, C7H11BO5**

Frequencies (harmonic, cm-1): 8, 24, 29, 66, 84, 103, 181, 197, 204, 233, 301, 331, 348, 405, 420, 472, 501, 582, 594, 625, 642, 688, 705, 752, 760, 813, 853, 900, 929, 962, 978, 1004, 1016, 1028, 1039, 1075, 1114, 1129, 1164, 1204, 1231, 1302, 1306, 1323, 1329, 1352, 1404, 1407, 1440, 1450, 1462, 1506, 1668, 1691, 1821, 3051, 3054, 3106, 3132, 3148, 3153, 3169, 3244, 3644, 3763, 3857
Zero-point energy: 5.113 eV
Entropy at 298.15 K (vibrations below 60 cm^-1 counted as 60): 493.8 J/(mol K)
Rotational constants (GHz): 1.144, 0.522, 0.418

**CC(=O)c1ccccc1O[Si](C)(C)C, C11H16O2Si**

Frequencies (harmonic, cm-1): 26, 41, 70, 80, 125, 136, 153, 161, 173, 180, 184, 206, 222, 234, 260, 297, 353, 371, 433, 508, 539, 566, 591, 611, 624, 675, 694, 695, 706, 750, 758, 767, 775, 790, 865, 867, 873, 888, 935, 978, 986, 1003, 1043, 1057, 1089, 1137, 1171, 1254, 1269, 1291, 1296, 1301, 1318, 1327, 1397, 1454, 1457, 1459, 1464, 1467, 1470, 1477, 1480, 1490, 1516, 1620, 1646, 1734, 3028, 3028, 3033, 3056, 3108, 3110, 3114, 3116, 3118, 3122, 3133, 3162, 3186, 3198, 3205, 3213
Zero-point energy: 6.619 eV
Entropy at 298.15 K (vibrations below 60 cm^-1 counted as 60): 536.1 J/(mol K)
Rotational constants (GHz): 0.836, 0.522, 0.377

**C#Cc1cnc(C(C)=O)cc1C=O, C10H7NO2**

Frequencies (harmonic, cm-1): 43, 72, 97, 122, 140, 146, 168, 227, 243, 324, 375, 398, 461, 471, 533, 539, 589, 628, 632, 648, 672, 692, 768, 803, 911, 944, 960, 990, 1022, 1047, 1086, 1168, 1217, 1244, 1293, 1313, 1389, 1416, 1420, 1466, 1475, 1501, 1587, 1632, 1756, 1762, 2166, 2993, 3058, 3130, 3173, 3186, 3222, 3457
Zero-point energy: 3.892 eV
Entropy at 298.15 K (vibrations below 60 cm^-1 counted as 60): 457.0 J/(mol K)
Rotational constants (GHz): 1.408, 0.542, 0.393